**Reaction energies (computed, gas phase, 298.15 K, ±1.8 kJ/mol)**

| reaction | type | ΔH (kJ/mol) | Gibbs energy of reaction (kJ/mol) |
| --- | --- | --- | --- |
| BCC(C)C + ClCl = BCC(C)(C)Cl + Cl | chlorination of a saturated carbon | -141.4 | -137.5 |
| BCC(F)(F)F + C = BC + CC(F)(F)F | exchange of groups with methane | 3.3 | -1.7 |
| BCC(F)F + C = BCC + FCF | exchange of groups with methane | 45.5 | 36.9 |
| BCC(N)=O + C = BC + CC(N)=O | exchange of groups with methane | 7.0 | -3.7 |
| BCC1CC1 + [H][H] = BCCCC | opening of the three-membered ring with hydrogen | -152.0 | -120.2 |
| BCC1CCC1 + [H][H] = BCC(C)CC | opening of the four-membered ring with hydrogen | -147.8 | -114.9 |